Computed positions (Å), a relaxed molecule. Atoms in the order of the SMILES, hydrogens last

# CC(C)(C)[C@@H]1O[C@@H]1OC(F)(F)F

atom x y z
C1 -0.759 0.957 -1.693
C2 0.344 0.839 -0.642
C3 1.248 -0.350 -0.952
C4 1.191 2.114 -0.632
C5 -0.335 0.763 0.712
O6 0.370 0.159 1.825
C7 -0.828 -0.421 1.394
O8 -0.740 -1.660 0.747
C9 -0.860 -2.731 1.559
F10 -0.699 -3.815 0.827
F11 0.041 -2.732 2.536
F12 -2.064 -2.789 2.139
H13 -0.319 1.094 -2.681
H14 -1.373 0.058 -1.714
H15 -1.406 1.814 -1.494
H16 1.941 -0.537 -0.133
H17 0.681 -1.257 -1.136
H18 1.829 -0.122 -1.848
H19 0.579 2.994 -0.428
H20 1.969 2.054 0.128
H21 1.669 2.252 -1.601
H22 -0.828 1.692 0.988
H23 -1.651 -0.378 2.097